Computed bond dissociation enthalpies (gas phase, 298.15 K, some bonds left out, machine-learned potential, ±0.03 eV)

O=C(O)CC(=O)NCc1ccccc1:

bond: radicals formed; bond dissociation enthalpy (eV)
- C-H: O=C(O)CC(=O)N[CH]c1ccccc1 + hydrogen atom, [H]; 3.548
- C-C: [CH2]C(=O)O + O=[C]NCc1ccccc1; 3.662
- C-N: [NH]C(=O)CC(=O)O + benzyl radical, [CH2]c1ccccc1; 3.737
- C-C: O=[C]O + [CH2]C(=O)NCc1ccccc1; 3.885
- C-H: O=C(O)[CH]C(=O)NCc1ccccc1 + hydrogen atom, [H]; 4.026
- C-C: [CH2]NC(=O)CC(=O)O + phenyl radical, [c]1ccccc1; 4.206
- C-N: O=[C]CC(=O)O + [NH]Cc1ccccc1; 4.362
- C-O: O=[C]CC(=O)NCc1ccccc1 + hydroxyl radical, [OH]; 4.777
- N-H: O=C(O)CC(=O)[N]Cc1ccccc1 + hydrogen atom, [H]; 4.809
- O-H: [O]C(=O)CC(=O)NCc1ccccc1 + hydrogen atom, [H]; 4.831
- C-H: O=C(O)CC(=O)NCc1[c]cccc1 + hydrogen atom, [H]; 4.876
- C-H: O=C(O)CC(=O)NCc1c[c]ccc1 + hydrogen atom, [H]; 4.879
- C-H: O=C(O)CC(=O)NCc1cc[c]cc1 + hydrogen atom, [H]; 4.889

CCC(F)c1ccco1:

- C-C: ethyl radical, [CH2]C + F[CH]c1ccco1; 3.437
- C-H: CC[C](F)c1ccco1 + hydrogen atom, [H]; 3.736
- C-C: methyl radical, [CH3] + [CH2]C(F)c1ccco1; 3.980
- C-F: CC[CH]c1ccco1 + fluorine atom, [F]; 4.269
- C-H: C[CH]C(F)c1ccco1 + hydrogen atom, [H]; 4.339
- C-H: [CH2]CC(F)c1ccco1 + hydrogen atom, [H]; 4.412
- C-C: CC[CH]F + [c]1ccco1; 4.845
- C-H: CCC(F)c1cc[c]o1 + hydrogen atom, [H]; 5.192
- C-H: CCC(F)c1c[c]co1 + hydrogen atom, [H]; 5.206
- C-H: CCC(F)c1[c]cco1 + hydrogen atom, [H]; 5.206

CCC=C(O)Cc1ccc(C(F)(F)F)cc1:

- C-C: methyl radical, [CH3] + [CH2]C=C(O)Cc1ccc(C(F)(F)F)cc1; 3.190
- O-H: CCC=C([O])Cc1ccc(C(F)(F)F)cc1 + hydrogen atom, [H]; 3.544
- C-H: CCC=C(O)[CH]c1ccc(C(F)(F)F)cc1 + hydrogen atom, [H]; 3.634
- C-H: C[CH]C=C(O)Cc1ccc(C(F)(F)F)cc1 + hydrogen atom, [H]; 3.731
- C-C: CCC=[C]O + [CH2]c1ccc(C(F)(F)F)cc1; 3.901
- C-C: [CH2]C(O)=CCC + FC(F)(F)c1cc[c]cc1; 3.917
- C-H: [CH2]CC=C(O)Cc1ccc(C(F)(F)F)cc1 + hydrogen atom, [H]; 4.366
- C-C: ethyl radical, [CH2]C + [CH]=C(O)Cc1ccc(C(F)(F)F)cc1; 4.402
- C-O: CCC=[C]Cc1ccc(C(F)(F)F)cc1 + hydroxyl radical, [OH]; 4.718
- C-H: CC[C]=C(O)Cc1ccc(C(F)(F)F)cc1 + hydrogen atom, [H]; 4.780
- C-C: CCC=C(O)Cc1cc[c]cc1 + F[C](F)F; 4.816
- C-H: CCC=C(O)Cc1[c]cc(C(F)(F)F)cc1 + hydrogen atom, [H]; 4.919
- C-H: CCC=C(O)Cc1c[c]c(C(F)(F)F)cc1 + hydrogen atom, [H]; 4.944
- C-F: CCC=C(O)Cc1ccc([C](F)F)cc1 + fluorine atom, [F]; 5.188

COC(=O)c1cc([N+](=O)[O-])oc1C(=O)OC:

- C-O: methyl radical, [CH3] + COC(=O)c1oc([N+](=O)[O-])cc1C([O])=O; 3.833
- C-O: COC(=O)c1cc([N+](=O)[O-])oc1C([O])=O + methyl radical, [CH3]; 3.860
- C-O: COC(=O)c1cc([N+](=O)[O-])oc1[C]=O + methoxy radical, C[O]; 4.291
- C-H: [CH2]OC(=O)c1oc([N+](=O)[O-])cc1C(=O)OC + hydrogen atom, [H]; 4.309
- C-H: [CH2]OC(=O)c1cc([N+](=O)[O-])oc1C(=O)OC + hydrogen atom, [H]; 4.309
- C-O: methoxy radical, C[O] + COC(=O)c1oc([N+](=O)[O-])cc1[C]=O; 4.320
- C-C: COC(=O)c1[c]oc([N+](=O)[O-])c1 + CO[C]=O; 4.718
- C-C: CO[C]=O + COC(=O)c1[c]cc([N+](=O)[O-])o1; 4.763
- C-H: COC(=O)c1[c]c([N+](=O)[O-])oc1C(=O)OC + hydrogen atom, [H]; 5.341

FC(F)(F)Oc1ccc2nnncc2c1:

- C-O: F[C](F)F + [O]c1ccc2nnncc2c1; 3.557
- C-O: [O]C(F)(F)F + [c]1ccc2nnncc2c1; 4.762
- C-H: FC(F)(F)Oc1[c]cc2nnncc2c1 + hydrogen atom, [H]; 4.975
- C-H: FC(F)(F)Oc1[c]c2cnnnc2cc1 + hydrogen atom, [H]; 4.983
- C-H: FC(F)(F)Oc1c[c]c2nnncc2c1 + hydrogen atom, [H]; 5.044
- C-F: fluorine atom, [F] + F[C](F)Oc1ccc2nnncc2c1; 5.504

COc1cc2c[nH]cc2nn1:

- C-O: methyl radical, [CH3] + [O]c1cc2c[nH]cc2nn1; 2.775
- N-H: COc1cc2c(nn1)=C[N]C=2 + hydrogen atom, [H]; 3.409
- C-H: [CH2]Oc1cc2c[nH]cc2nn1 + hydrogen atom, [H]; 4.260
- C-O: methoxy radical, C[O] + [c]1cc2c[nH]cc2nn1; 4.490
- C-H: COc1[c]c2c[nH]cc2nn1 + hydrogen atom, [H]; 4.859
- C-H: COc1cc2[c][nH]cc2nn1 + hydrogen atom, [H]; 5.007
- C-H: COc1cc2c[nH][c]c2nn1 + hydrogen atom, [H]; 5.136

NCNC(C=Cc1ccc2cnnnc2c1)c1cn[nH]c1F:

- C-N: [NH]CN + Fc1[nH]ncc1[CH]C=Cc1ccc2cnnnc2c1; 2.464
- C-H: NCN[C](C=Cc1ccc2cnnnc2c1)c1cn[nH]c1F + hydrogen atom, [H]; 3.010
- C-N: [CH2]N + [NH]C(C=Cc1ccc2cnnnc2c1)c1cn[nH]c1F; 3.445
- C-N: amino radical, [NH2] + [CH2]NC(C=Cc1ccc2cnnnc2c1)c1cn[nH]c1F; 3.532
- C-C: NCN[CH]C=Cc1ccc2cnnnc2c1 + Fc1[c]cn[nH]1; 3.625
- C-C: NCN[CH]c1cn[nH]c1F + [CH]=Cc1ccc2cnnnc2c1; 3.765
- C-H: N[CH]NC(C=Cc1ccc2cnnnc2c1)c1cn[nH]c1F + hydrogen atom, [H]; 3.992
- N-H: NC[N]C(C=Cc1ccc2cnnnc2c1)c1cn[nH]c1F + hydrogen atom, [H]; 4.196
- N-H: [NH]CNC(C=Cc1ccc2cnnnc2c1)c1cn[nH]c1F + hydrogen atom, [H]; 4.304
- N-H: NCNC(C=Cc1ccc2cnnnc2c1)C1=C(F)[N]N=C1 + hydrogen atom, [H]; 4.407
- C-H: NCNC(C=[C]c1ccc2cnnnc2c1)c1cn[nH]c1F + hydrogen atom, [H]; 4.517
- C-H: NCNC([C]=Cc1ccc2cnnnc2c1)c1cn[nH]c1F + hydrogen atom, [H]; 4.757
- C-H: NCNC(C=Cc1[c]cc2cnnnc2c1)c1cn[nH]c1F + hydrogen atom, [H]; 4.886
- C-H: NCNC(C=Cc1c[c]c2cnnnc2c1)c1cn[nH]c1F + hydrogen atom, [H]; 4.924
- C-H: NCNC(C=Cc1[c]c2nnncc2cc1)c1cn[nH]c1F + hydrogen atom, [H]; 4.996
- C-H: NCNC(C=Cc1ccc2cnnnc2c1)c1[c]n[nH]c1F + hydrogen atom, [H]; 5.046
- C-C: [CH]=CC(NCN)c1cn[nH]c1F + [c]1ccc2cnnnc2c1; 5.122
- C-F: NCNC(C=Cc1ccc2cnnnc2c1)c1[c][nH]nc1 + fluorine atom, [F]; 5.538